Conformers, computed (isolated molecules, atoms numbered as in the SMILES, hydrogens last, machine-learned potential, ±0.1 kcal/mol)

CCO[C@H](C[Si@](CF)(CC#N)CSc1ncsn1)c1nncs1:

conformer: shape | ΔE (kcal/mol)
1: C1-C2-O3-C4 -179°; C2-O3-C4-C5 -167°; O3-C4-C5-Si6 -65°; C4-C5-Si6-C7 160°; C5-Si6-C7-F8 -57° | 0.00
2: C1-C2-O3-C4 -70°; C2-O3-C4-C5 -146°; O3-C4-C5-Si6 179°; C4-C5-Si6-C7 -44°; C5-Si6-C7-F8 -47° | 0.05
3: C1-C2-O3-C4 -173°; C2-O3-C4-C5 -73°; O3-C4-C5-Si6 -179°; C4-C5-Si6-C7 84°; C5-Si6-C7-F8 41° | 0.76
4: C1-C2-O3-C4 -85°; C2-O3-C4-C5 -84°; O3-C4-C5-Si6 -51°; C4-C5-Si6-C7 59°; C5-Si6-C7-F8 49° | 2.21
5: C1-C2-O3-C4 -84°; C2-O3-C4-C5 -87°; O3-C4-C5-Si6 -58°; C4-C5-Si6-C7 9°; C5-Si6-C7-F8 -170° | 2.67

CCO[C@H](C[Si@@](CF)(CC#N)CSc1ncsn1)c1nncs1:

1: C1-C2-O3-C4 -178°; C2-O3-C4-C5 -164°; O3-C4-C5-Si6 163°; C4-C5-Si6-C7 175°; C5-Si6-C7-F8 56° | 0.00
2: C1-C2-O3-C4 -177°; C2-O3-C4-C5 -162°; O3-C4-C5-Si6 55°; C4-C5-Si6-C7 51°; C5-Si6-C7-F8 -64° | 1.45
3: C1-C2-O3-C4 -178°; C2-O3-C4-C5 -166°; O3-C4-C5-Si6 -177°; C4-C5-Si6-C7 -158°; C5-Si6-C7-F8 -49° | 1.65
4: C1-C2-O3-C4 -164°; C2-O3-C4-C5 -68°; O3-C4-C5-Si6 -58°; C4-C5-Si6-C7 -109°; C5-Si6-C7-F8 -49° | 1.66
5: C1-C2-O3-C4 78°; C2-O3-C4-C5 -169°; O3-C4-C5-Si6 53°; C4-C5-Si6-C7 167°; C5-Si6-C7-F8 66° | 1.76